Computed conformers (isolated molecules, atoms numbered as in the SMILES, hydrogens last, machine-learned potential, ±0.4 kJ/mol)

NC[C@H]1C[C@H](/N=C\[C@H]2C[C@@](Br)(/C=N\O)[C@H](NO)CN2)CCN1

conformer,shape,ΔE (kJ/mol)
1,H23-N1-C2-C3 -72°; N1-C2-C3-C4 -53°; C4-C5-N6-C7 106°; N6-C7-C8-C9 -180°; C9-C10-C12-N13 -51°; C2 on C3 axial; N6 on C5 equatorial; C7 on C8 axial; Br11 on C10 equatorial; C12 on C10 axial; N16 on C15 axial; hydrogen bond N19-H···N1 2.28 Å,0.0
2,H23-N1-C2-C3 44°; N1-C2-C3-C4 177°; C4-C5-N6-C7 128°; N6-C7-C8-C9 -71°; C9-C10-C12-N13 -49°; C2 on C3 axial; N6 on C5 equatorial; C7 on C8 equatorial; Br11 on C10 axial; C12 on C10 equatorial; N16 on C15 equatorial,1.1
3,H23-N1-C2-C3 170°; N1-C2-C3-C4 172°; C4-C5-N6-C7 144°; N6-C7-C8-C9 -1°; C9-C10-C12-N13 -47°; C2 on C3 axial; N6 on C5 equatorial; C7 on C8 equatorial; Br11 on C10 axial; C12 on C10 equatorial; N16 on C15 equatorial,7.7
4,H23-N1-C2-C3 -67°; N1-C2-C3-C4 -58°; C4-C5-N6-C7 155°; N6-C7-C8-C9 105°; C9-C10-C12-N13 -51°,8.2
5,H23-N1-C2-C3 -79°; N1-C2-C3-C4 -67°; C4-C5-N6-C7 -61°; N6-C7-C8-C9 106°; C9-C10-C12-N13 -54°; C2 on C3 axial; N6 on C5 equatorial; C7 on C8 equatorial; Br11 on C10 axial; C12 on C10 equatorial; N16 on C15 equatorial,15.3

NC[C@H]1C[C@H](Nc2ccc3cccc(N)c3c2)[C@H]2CC[C@H]12

conformer,shape,ΔE (kJ/mol)
1,H22-N1-C2-C3 -64°; N1-C2-C3-C4 -177°; C4-C5-N6-C7 171°; C5-N6-C7-C8 -167°; C13-C14-N15-H36 -17°,0.0
2,H22-N1-C2-C3 167°; N1-C2-C3-C4 -63°; C4-C5-N6-C7 170°; C5-N6-C7-C8 -168°; C13-C14-N15-H36 17°,1.4
3,H22-N1-C2-C3 -62°; N1-C2-C3-C4 -178°; C4-C5-N6-C7 80°; C5-N6-C7-C8 166°; C13-C14-N15-H36 -141°,3.7
4,H22-N1-C2-C3 -161°; N1-C2-C3-C4 -59°; C4-C5-N6-C7 78°; C5-N6-C7-C8 168°; C13-C14-N15-H36 -16°,7.6
5,H22-N1-C2-C3 -58°; N1-C2-C3-C4 63°; C4-C5-N6-C7 -172°; C5-N6-C7-C8 -26°; C13-C14-N15-H36 -15°,10.0

NC[C@H]1C[C@H](Nc2ccc3cccc(N)c3c2)[C@H]2CC[C@@H]12

conformer,shape,ΔE (kJ/mol)
1,H22-N1-C2-C3 -59°; N1-C2-C3-C4 -177°; C4-C5-N6-C7 -179°; C5-N6-C7-C8 164°; C13-C14-N15-H36 16°,0.0
2,H22-N1-C2-C3 -65°; N1-C2-C3-C4 -179°; C4-C5-N6-C7 -179°; C5-N6-C7-C8 164°; C13-C14-N15-H36 -17°,1.0
3,H22-N1-C2-C3 -64°; N1-C2-C3-C4 -178°; C4-C5-N6-C7 63°; C5-N6-C7-C8 -165°; C13-C14-N15-H36 142°,1.3
4,H22-N1-C2-C3 173°; N1-C2-C3-C4 63°; C4-C5-N6-C7 160°; C5-N6-C7-C8 19°; C13-C14-N15-H36 141°,6.9
5,H22-N1-C2-C3 -61°; N1-C2-C3-C4 64°; C4-C5-N6-C7 161°; C5-N6-C7-C8 17°; C13-C14-N15-H36 16°,7.9